**Reaction enthalpies from bond strengths (calculated, isolated molecules, 298.15 K, bond dissociation enthalpies in kJ/mol, ±2 kJ/mol)**

C#CCCc1cccc(C(=O)OC)c1 + chloromethane (CCl) → propyne (C#CC) + COC(=O)c1cccc(CCCl)c1; broken C-C in C#CCCc1cccc(C(=O)OC)c1 525, C-Cl in chloromethane (CCl) 350; formed C-C in propyne (C#CC) 528, C-Cl in COC(=O)c1cccc(CCCl)c1 357; ΔH 875 - 885 = -10 kJ/mol

O=[N+]([O-])c1nnnn1CCO + ammonia (N) → ethanolamine (NCCO) + O=[N+]([O-])c1nnn[nH]1; broken C-N in O=[N+]([O-])c1nnnn1CCO 435, N-H in ammonia (N) 449; formed C-N in ethanolamine (NCCO) 369, N-H in O=[N+]([O-])c1nnn[nH]1 480; ΔH 884 - 849 = 35 kJ/mol